Calculated reaction enthalpies from bond strengths (isolated molecules, 298.15 K, bond dissociation enthalpies in kcal/mol, ±0.5 kcal/mol):

CC(=O)N=CC1CO1 + hydrogen chloride (Cl) -> acetyl chloride (CC(=O)Cl) + N=CC1CO1; broken C-N in CC(=O)N=CC1CO1 77.5, Cl-H in hydrogen chloride (Cl) 103.0; formed C-Cl in acetyl chloride (CC(=O)Cl) 84.2, N-H in N=CC1CO1 91.4; ΔH 180.5 - 175.6 = 4.9 kcal/mol

CC(=O)N=CCCO + hydrogen ([H][H]) -> ethanol (CCO) + C=NC(C)=O; broken C-C in CC(=O)N=CCCO 94.5, H-H in hydrogen ([H][H]) 104.1; formed C-H in ethanol (CCO) 101.9, C-H in C=NC(C)=O 97.9; ΔH 198.6 - 199.8 = -1.2 kcal/mol